Reaction enthalpies from bond strengths (computed, gas phase, 298.15 K, bond dissociation enthalpies in kJ/mol, ±2 kJ/mol):

COc1cc(Cl)[nH]n1 + N (ammonia) -> NCl + COc1cc[nH]n1
Broken: Cl-C in COc1cc(Cl)[nH]n1 420.7, N-H in N (ammonia) 448.6
Formed: Cl-N in NCl 256.4, C-H in COc1cc[nH]n1 498.5
ΔH = 869.3 - 754.9 = 114.4 kJ/mol